Geometry (computed, isolated molecules, Å, at the energy minimum)

25
C11H11ClO2
C 1.0258 -1.1157 -2.1626
H -1.9807 1.9611 1.1242
C -1.2692 1.3330 1.6447
C -1.5490 0.9114 2.9388
H -2.4641 1.2022 3.4327
H 0.4874 -2.4101 -3.7633
O 2.0702 -0.9847 -1.5625
O -1.3807 1.0956 -2.1804
Cl -0.9649 -0.4160 5.2164
H 1.9580 -1.4461 -4.0554
C 0.9610 -1.4370 -3.6276
H 1.7361 -0.1546 1.2048
C 0.5533 -0.2813 2.9883
H -0.2195 -1.2942 -0.4454
H -0.0800 2.4489 -0.5515
H -1.1197 -1.3871 -1.9939
H 1.2540 -0.9076 3.5200
C -0.6304 0.1069 3.6001
C -0.0838 0.9622 1.0107
C -0.3067 -0.9050 -1.4581
C 0.8195 0.1497 1.6936
C 0.1909 1.4056 -0.4034
H 0.3316 -0.7037 -4.1336
H 1.2525 1.2764 -0.6207
C -0.5916 0.5903 -1.4156
SMILES: CC(=O)CC(=O)Cc1ccc(Cl)cc1